Computed vibrations (gas phase, harmonic):

C=C[C@H](CF)C[C@@H](C=C)Cc1ccccc1, C15H19F:

Frequencies (harmonic, cm-1): 22, 32, 42, 55, 73, 75, 85, 121, 162, 218, 231, 249, 288, 308, 350, 355, 381, 410, 426, 501, 522, 584, 629, 640, 688, 710, 723, 765, 808, 830, 852, 858, 909, 928, 938, 939, 949, 968, 986, 994, 1003, 1019, 1022, 1026, 1049, 1051, 1057, 1092, 1110, 1124, 1155, 1172, 1190, 1199, 1199, 1236, 1251, 1268, 1284, 1311, 1317, 1323, 1332, 1348, 1356, 1369, 1376, 1390, 1417, 1464, 1466, 1484, 1488, 1496, 1525, 1534, 1633, 1655, 1692, 1693, 3027, 3028, 3035, 3041, 3066, 3076, 3082, 3118, 3120, 3139, 3141, 3153, 3164, 3171, 3184, 3194, 3206, 3232, 3233
Zero-point energy: 189.0 kcal/mol
Entropy at 298.15 K (vibrations below 60 cm^-1 counted as 60): 546.6 J/(mol K)
Rotational constants (GHz): 1.163, 0.234, 0.223

C=C[C@@H](CF)C[C@H](C=C)N(C)C, C10H18FN:

Frequencies (harmonic, cm-1): 48, 57, 65, 95, 108, 128, 163, 201, 241, 252, 259, 280, 304, 341, 347, 388, 419, 436, 467, 542, 623, 684, 699, 765, 863, 933, 941, 943, 946, 974, 1013, 1026, 1044, 1051, 1059, 1074, 1101, 1121, 1132, 1161, 1186, 1195, 1222, 1257, 1281, 1294, 1306, 1314, 1323, 1340, 1359, 1385, 1404, 1426, 1442, 1463, 1464, 1469, 1487, 1494, 1504, 1512, 1524, 1526, 1686, 1687, 2965, 2969, 3031, 3041, 3049, 3061, 3069, 3074, 3088, 3113, 3119, 3125, 3134, 3138, 3145, 3173, 3229, 3231
Zero-point energy: 166.7 kcal/mol
Entropy at 298.15 K (vibrations below 60 cm^-1 counted as 60): 493.3 J/(mol K)
Rotational constants (GHz): 1.097, 0.666, 0.531

C=C[C@@H](CF)C[C@@H](C=C)NC(C)=O, C10H16FNO:

Frequencies (harmonic, cm-1): 37, 50, 57, 68, 74, 83, 97, 125, 154, 208, 239, 249, 289, 347, 357, 395, 440, 453, 492, 536, 607, 638, 658, 668, 717, 833, 900, 931, 938, 948, 950, 984, 1000, 1013, 1020, 1030, 1033, 1060, 1074, 1113, 1155, 1170, 1191, 1236, 1270, 1274, 1285, 1318, 1326, 1337, 1352, 1376, 1407, 1412, 1419, 1457, 1466, 1479, 1490, 1496, 1534, 1547, 1692, 1694, 1738, 3036, 3044, 3057, 3071, 3076, 3095, 3137, 3139, 3142, 3148, 3153, 3154, 3162, 3233, 3247, 3640
Zero-point energy: 155.1 kcal/mol
Entropy at 298.15 K (vibrations below 60 cm^-1 counted as 60): 523.3 J/(mol K)
Rotational constants (GHz): 0.791, 0.559, 0.447

C=C[C@@H](CF)C[C@@H](C=C)OC, C9H15FO:

Frequencies (harmonic, cm-1): 36, 71, 78, 83, 94, 115, 145, 204, 208, 248, 308, 331, 338, 345, 433, 454, 516, 634, 699, 737, 822, 876, 935, 940, 950, 961, 988, 1003, 1023, 1030, 1068, 1096, 1131, 1150, 1169, 1187, 1202, 1230, 1252, 1273, 1290, 1312, 1318, 1342, 1351, 1367, 1396, 1418, 1463, 1467, 1478, 1497, 1498, 1516, 1519, 1691, 1693, 2994, 3002, 3032, 3038, 3055, 3065, 3099, 3113, 3137, 3139, 3140, 3147, 3155, 3233, 3234
Zero-point energy: 140.9 kcal/mol
Entropy at 298.15 K (vibrations below 60 cm^-1 counted as 60): 476.2 J/(mol K)
Rotational constants (GHz): 1.474, 0.643, 0.533